Calculated geometry and vibrations (isolated molecules, Å, at the energy minimum):

**C#CC=C=CO, C5H4O**

10
C5H4O
C 0.6005 -0.5530 0.6297
O -1.2859 2.4699 0.0920
C 0.2520 0.6552 0.2387
H -1.8521 1.8557 0.5665
C -0.0820 1.8624 -0.1372
C 0.3918 -1.7272 -0.1572
H 1.0722 -0.6924 1.5963
C 0.2277 -2.7425 -0.7888
H 0.5956 2.4996 -0.6850
H 0.0803 -3.6278 -1.3552

Vibrational wavenumbers, cm⁻¹: 88, 160, 227, 287, 403, 470, 534, 633, 640, 657, 807, 898, 924, 1044, 1191, 1278, 1359, 1471, 2016, 2162, 3140, 3212, 3464, 3824
Zero-point energy: 44.2 kcal/mol
Entropy at 298.15 K (vibrations below 60 cm^-1 counted as 60): 332.6 J/(mol K)
Rotational constants (GHz): 14.209, 1.543, 1.465

**C#CC=C=COC(C)=O, C7H6O2**

15
C7H6O2
H -0.3649 4.1912 0.4211
H 0.4998 3.0352 1.4633
C 1.6213 -4.1272 0.4115
C -0.2556 -0.0603 -0.8385
H 2.4438 -4.7522 0.6552
H -1.4042 -3.0670 -0.1819
C -0.3541 3.1777 0.8043
C 0.6956 -3.4053 0.1330
H -0.1229 0.2785 -1.8546
C -0.3382 -1.3133 -0.4875
C -0.4306 -2.5905 -0.1908
C -0.2621 2.2178 -0.3392
H -1.2540 2.9780 1.3809
O -0.3369 0.9363 0.1209
O -0.1370 2.5012 -1.4975

Vibrational wavenumbers, cm⁻¹: 33, 57, 72, 117, 130, 238, 277, 304, 369, 464, 531, 598, 602, 634, 652, 660, 793, 892, 926, 958, 1005, 1072, 1081, 1177, 1257, 1312, 1410, 1440, 1480, 1487, 1820, 2031, 2166, 3069, 3144, 3150, 3186, 3219, 3464
Zero-point energy: 67.6 kcal/mol
Entropy at 298.15 K (vibrations below 60 cm^-1 counted as 60): 415.1 J/(mol K)
Rotational constants (GHz): 5.457, 0.586, 0.566

**C#CC=C=CS, C5H4S**

10
C5H4S
C -0.1711 1.8478 -0.2885
C -0.3545 -1.6754 0.4932
C 0.0047 0.7066 0.3160
C -0.8139 -2.7397 0.1578
C 0.2143 -0.4402 0.9267
H -1.2257 -3.6700 -0.1445
S 0.8313 2.4925 -1.5890
H 0.8460 -0.4672 1.8075
H -0.9907 2.5002 -0.0169
H 1.6595 1.4454 -1.6622

Vibrational wavenumbers, cm⁻¹: 77, 142, 192, 234, 309, 423, 478, 583, 626, 658, 723, 745, 873, 947, 971, 1128, 1274, 1402, 2005, 2164, 2711, 3146, 3176, 3464
Zero-point energy: 40.7 kcal/mol
Entropy at 298.15 K (vibrations below 60 cm^-1 counted as 60): 348.6 J/(mol K)
Rotational constants (GHz): 10.499, 1.102, 1.047

**C#CC=C=CSC, C6H6S**

13
C6H6S
C 0.0909 -0.6650 3.1783
H 0.0732 -1.3368 3.9997
H -2.3131 1.1844 -1.0860
H 0.6350 -1.3956 -1.0014
C -0.6128 0.8783 0.0716
S -0.8678 -0.1841 -2.4303
H 1.1160 -1.4065 -2.7141
H 1.4163 0.0343 -1.7174
C 0.1381 1.0101 1.1453
C -1.3326 0.7317 -1.0080
H 0.8240 1.8464 1.2221
C 0.0971 0.0962 2.2415
C 0.7357 -0.7933 -1.9014

Vibrational wavenumbers, cm⁻¹: 61, 77, 148, 187, 222, 286, 311, 429, 490, 606, 622, 658, 721, 748, 780, 874, 950, 979, 995, 1122, 1261, 1358, 1396, 1469, 1485, 1994, 2162, 3049, 3140, 3144, 3156, 3171, 3464
Zero-point energy: 59.3 kcal/mol
Entropy at 298.15 K (vibrations below 60 cm^-1 counted as 60): 380.2 J/(mol K)
Rotational constants (GHz): 5.209, 1.018, 0.933